# Enthalpies of isomers, calculated (isolated molecules, 298.15 K, ±0.3 kcal/mol)

## C12H22F2N2O

isomer: enthalpy above the lowest of these (kcal/mol)
CC[C@H]1C[C@](/C=N/O)(N(C)C)CC[C@@H]1C(F)F: 0.0
CC[C@H]1C[C@](/C=N\O)(N(C)C)CC[C@H]1C(F)F: 1.2
CC[C@H]1C[C@](/C=N/O)(N(C)C)CC[C@H]1C(F)F: 0.6

## C8H10N2S2

c1[nH]nc2c1S[C@H]1SCCC[C@H]21: 2.4
c1[nH]nc2c1S[C@H]1SCCC[C@@H]21: 0.0

## C13H10F3NS

FC(F)(F)c1ccc(C/N=C\c2cccs2)cc1: 4.7
FC(F)(F)c1ccc(C/N=C/c2cccs2)cc1: 0.0